Calculated enthalpies of isomers (gas phase, 298.15 K)

C10H11NO2 (±0.2 kcal/mol)

isomer                       enthalpy above the lowest of these (kcal/mol)
O=[N+]([O-])/C=C/CCc1ccccc1  0.0
O=[N+]([O-])/C=C\CCc1ccccc1  2.2

C13H18O3 (±0.7 kcal/mol)

isomer                     enthalpy above the lowest of these (kcal/mol)
CC(=O)CCOCOCCc1ccccc1      27.1
Cc1ccc(COC(=O)OCC(C)C)cc1  0.0
CC(=O)CCOCOCc1ccc(C)cc1    26.6
c1ccc(OCOCOCC2CCC2)cc1     54.5
COc1ccc(COCOCC2CC2)cc1     61.4
C=CCCOCOCc1ccc(OC)cc1      54.3

C4H9N3O (±0.18 kcal/mol)

isomer          enthalpy above the lowest of these (kcal/mol)
NC/N=C\CC(N)=O  3.3
NC/N=C/CC(N)=O  0.0